## Conformers (calculated, isolated molecules, atoms numbered as in the SMILES, hydrogens last, ±0.4 kJ/mol)

### CC(=O)[C@@H]1CC[C@@H](Cl)C[C@@H]1O

| conformer | shape | ΔE (kJ/mol) |
| --- | --- | --- |
| 1 | C1-C2-C4-C5 -83°; C9-C10-O11-H24 -176°; C2 on C4 equatorial; Cl8 on C7 equatorial; O11 on C10 axial; hydrogen bond O11-H···O3 1.98 Å | 0.0 |
| 2 | C1-C2-C4-C5 -52°; C9-C10-O11-H24 -65°; C2 on C4 axial; Cl8 on C7 axial; O11 on C10 equatorial; hydrogen bond O11-H···O3 2.05 Å | 7.6 |
| 3 | C1-C2-C4-C5 171°; C9-C10-O11-H24 58°; C2 on C4 equatorial; Cl8 on C7 equatorial; O11 on C10 axial | 13.4 |
| 4 | C1-C2-C4-C5 -134°; C9-C10-O11-H24 59°; C2 on C4 axial; Cl8 on C7 axial; O11 on C10 equatorial | 13.6 |
| 5 | C1-C2-C4-C5 23°; C9-C10-O11-H24 68°; C2 on C4 equatorial; Cl8 on C7 equatorial; O11 on C10 axial | 13.8 |

### CC(=O)[C@@H]1CC[C@@H](Cl)C[C@H]1O

| conformer | shape | ΔE (kJ/mol) |
| --- | --- | --- |
| 1 | C1-C2-C4-C5 -55°; C9-C10-O11-H24 -172°; C2 on C4 equatorial; Cl8 on C7 equatorial; O11 on C10 equatorial; hydrogen bond O11-H···O3 2.10 Å | 0.0 |
| 2 | C1-C2-C4-C5 -132°; C9-C10-O11-H24 -63°; C2 on C4 equatorial; Cl8 on C7 equatorial; O11 on C10 equatorial | 6.2 |
| 3 | C1-C2-C4-C5 84°; C9-C10-O11-H24 62°; C2 on C4 equatorial; Cl8 on C7 equatorial; O11 on C10 equatorial | 11.8 |
| 4 | C1-C2-C4-C5 -84°; C9-C10-O11-H24 39°; C2 on C4 axial; Cl8 on C7 axial; O11 on C10 axial | 11.9 |

### CC(=O)[C@@H]1CC[C@H](Cl)C[C@@H]1O

| conformer | shape | ΔE (kJ/mol) |
| --- | --- | --- |
| 1 | C1-C2-C4-C5 -49°; C9-C10-O11-H24 -66°; C2 on C4 axial; Cl8 on C7 equatorial; O11 on C10 equatorial; hydrogen bond O11-H···O3 2.02 Å | 0.0 |
| 2 | C1-C2-C4-C5 -70°; C9-C10-O11-H24 -61°; C2 on C4 axial; Cl8 on C7 equatorial; O11 on C10 equatorial; hydrogen bond O11-H···O3 2.14 Å | 3.3 |
| 3 | C1-C2-C4-C5 172°; C9-C10-O11-H24 -46°; C2 on C4 equatorial; Cl8 on C7 axial; O11 on C10 axial | 3.9 |
| 4 | C1-C2-C4-C5 29°; C9-C10-O11-H24 -37°; C2 on C4 equatorial; Cl8 on C7 axial; O11 on C10 axial | 8.2 |
| 5 | C1-C2-C4-C5 -168°; C9-C10-O11-H24 57°; C2 on C4 axial; Cl8 on C7 equatorial; O11 on C10 equatorial | 13.1 |

### CC(=O)[C@@H]1CC[C@H](Cl)C[C@H]1O

| conformer | shape | ΔE (kJ/mol) |
| --- | --- | --- |
| 1 | C1-C2-C4-C5 -53°; C9-C10-O11-H24 -172°; C2 on C4 equatorial; Cl8 on C7 axial; O11 on C10 equatorial; hydrogen bond O11-H···O3 2.09 Å | 0.0 |
| 2 | C1-C2-C4-C5 -132°; C9-C10-O11-H24 -72°; C2 on C4 equatorial; Cl8 on C7 axial; O11 on C10 equatorial | 8.3 |
| 3 | C1-C2-C4-C5 84°; C9-C10-O11-H24 66°; C2 on C4 equatorial; Cl8 on C7 axial; O11 on C10 equatorial | 10.9 |
| 4 | C1-C2-C4-C5 -51°; C9-C10-O11-H24 -65°; C2 on C4 axial; Cl8 on C7 equatorial; O11 on C10 axial | 11.0 |
| 5 | C1-C2-C4-C5 -135°; C9-C10-O11-H24 49°; C2 on C4 equatorial; Cl8 on C7 axial; O11 on C10 equatorial | 14.6 |